Computed vibrations (gas phase, harmonic):

C=C[C@@H](C=O)C[C@@H](C=C)[C@H]1CO1, C10H14O2

Vibrational wavenumbers, cm⁻¹: 33, 56, 60, 76, 97, 104, 159, 214, 227, 248, 281, 330, 338, 390, 436, 474, 599, 623, 709, 760, 791, 830, 846, 903, 924, 942, 948, 960, 986, 1005, 1020, 1036, 1053, 1078, 1102, 1108, 1154, 1166, 1179, 1205, 1243, 1261, 1290, 1312, 1315, 1328, 1337, 1362, 1378, 1417, 1436, 1467, 1470, 1492, 1533, 1692, 1696, 1779, 2910, 3019, 3033, 3043, 3069, 3115, 3119, 3140, 3142, 3152, 3163, 3213, 3234, 3237
Zero-point energy: 573.3 kJ/mol
Entropy at 298.15 K (vibrations below 60 cm^-1 counted as 60): 482.0 J/(mol K)
Rotational constants (GHz): 1.445, 0.535, 0.452

C=C[C@@H](S)N/C=C\C(C)(C)C, C9H17NS

Vibrational wavenumbers, cm⁻¹: 37, 46, 80, 108, 112, 199, 206, 224, 247, 255, 274, 294, 313, 348, 366, 390, 394, 424, 538, 559, 615, 669, 702, 740, 775, 790, 852, 923, 944, 951, 954, 958, 964, 1012, 1020, 1045, 1054, 1068, 1141, 1181, 1234, 1245, 1255, 1277, 1313, 1326, 1347, 1401, 1406, 1420, 1444, 1450, 1482, 1486, 1489, 1491, 1510, 1514, 1528, 1691, 1706, 2691, 3025, 3027, 3032, 3071, 3100, 3103, 3104, 3108, 3110, 3114, 3154, 3155, 3174, 3175, 3250, 3580
Zero-point energy: 638.6 kJ/mol
Entropy at 298.15 K (vibrations below 60 cm^-1 counted as 60): 483.8 J/(mol K)
Rotational constants (GHz): 1.526, 0.501, 0.444

NC(=O)N(C#CS)c1cc(CCF)ns1, C8H8FN3OS2

Vibrational wavenumbers, cm⁻¹: 17, 38, 44, 66, 68, 93, 101, 138, 156, 189, 233, 244, 276, 300, 323, 344, 402, 435, 444, 465, 482, 538, 554, 578, 614, 709, 734, 757, 760, 816, 834, 886, 925, 975, 991, 1023, 1069, 1103, 1107, 1190, 1196, 1239, 1279, 1359, 1361, 1395, 1420, 1454, 1466, 1472, 1522, 1578, 1614, 1792, 2257, 2670, 3055, 3063, 3113, 3123, 3243, 3619, 3759
Zero-point energy: 413.1 kJ/mol
Entropy at 298.15 K (vibrations below 60 cm^-1 counted as 60): 544.1 J/(mol K)
Rotational constants (GHz): 0.513, 0.339, 0.210